## Geometry, computed (isolated molecules, Å, at the energy minimum)

### O=P(O)(O)C1CCCCC1, C6H13O3P

Rotational constants (GHz): 2.247, 0.750, 0.663

23
C6H13O3P
O 2.2929 -2.2395 -0.9932
P 1.2171 -1.9679 -0.0389
O -0.1049 -2.8107 -0.3435
O 1.5699 -2.3245 1.4711
C 0.6360 -0.2826 0.0989
C -0.4859 -0.1133 1.1302
C -0.9185 1.3475 1.2134
C -1.3414 1.8796 -0.1511
C -0.2255 1.7054 -1.1753
C 0.2100 0.2470 -1.2753
H 0.0349 -3.3708 -1.1121
H 2.2809 -2.9701 1.5145
H 1.5126 0.2831 0.4349
H -1.3374 -0.7294 0.8299
H -0.1565 -0.4706 2.1056
H -1.7329 1.4496 1.9317
H -0.0846 1.9469 1.5909
H -1.6260 2.9299 -0.0765
H -2.2266 1.3332 -0.4904
H 0.6336 2.3156 -0.8814
H -0.5477 2.0622 -2.1543
H -0.6272 -0.3547 -1.6414
H 1.0273 0.1340 -1.9877

### Fc1nsc(F)c1F, C3F3NS

Rotational constants (GHz): 2.467, 1.838, 1.053

8
C3F3NS
F 2.1004 0.5767 0.8701
C 0.8166 0.4056 0.6307
N -0.0725 0.8849 1.4405
S -1.5815 0.5077 0.8772
C -0.9960 -0.3268 -0.4993
F -1.7815 -0.8958 -1.3892
C 0.3639 -0.3033 -0.5091
F 1.1507 -0.8489 -1.4209